## Bond lengths and angles (calculated, isolated molecules, atoms numbered as in the SMILES, hydrogens last)

### OC[C@H]1Cc2nc[nH]c2N1

bond: length (Å)
- O1-C2: 1.410
- C2-C3: 1.516
- C3-C4: 1.560
- C4-C5: 1.493
- C5:N6: 1.376
- N6:C7: 1.313
- C7:N8: 1.381
- N8:C9: 1.365
- C9-N10: 1.403
- N10-C3: 1.512
- C9:C5: 1.350

angle: value (degrees)
- O1-C2-C3: 111.0
- C2-C3-C4: 113.4
- C2-C3-N10: 108.0
- C4-C3-N10: 107.5
- C3-C4-C5: 101.0
- C4-C5-N6: 138.5
- C4-C5-C9: 109.8
- N6-C5-C9: 111.0
- C5-N6-C7: 104.1
- N6-C7-N8: 112.8
- C7-N8-C9: 105.0
- N8-C9-N10: 135.8
- N8-C9-C5: 107.1
- N10-C9-C5: 116.1

### OC[C@H]1N[C@H](C(F)F)CCC[C@@H]1CCCc1ccc(O)cc1S

bond: length (Å)
- O1-C2: 1.419
- C2-C3: 1.520
- C3-N4: 1.454
- N4-C5: 1.461
- C5-C6: 1.517
- C6-F7: 1.360
- C6-F8: 1.362
- C5-C9: 1.524
- C9-C10: 1.528
- C10-C11: 1.529
- C11-C12: 1.528
- C12-C13: 1.530
- C13-C14: 1.526
- C14-C15: 1.531
- C15-C16: 1.504
- C16:C17: 1.396
- C17:C18: 1.386
- C18:C19: 1.390
- C19-O20: 1.364
- C19:C21: 1.388
- C21:C22: 1.396
- C22-S23: 1.768
- C12-C3: 1.554
- C22:C16: 1.399

angle: value (degrees)
- O1-C2-C3: 113.2
- C2-C3-N4: 107.8
- C2-C3-C12: 108.7
- N4-C3-C12: 112.6
- C3-N4-C5: 117.1
- N4-C5-C6: 110.4
- N4-C5-C9: 113.1
- C6-C5-C9: 108.9
- C5-C6-F7: 110.8
- C5-C6-F8: 109.9
- F7-C6-F8: 106.6
- C5-C9-C10: 115.3
- C9-C10-C11: 115.1
- C10-C11-C12: 115.3